Tautomeric equilibria (computed, isolated molecules, 298.15 K, machine-learned potential, ±2 kJ/mol)

{"tautomer_a": "C=CC1C(=O)OCC1CCO", "tautomer_b": "C=CC1=C(O)OCC1CCO", "delta_h_a_to_b_kj_per_mol": 77, "delta_g_a_to_b_kj_per_mol": 77}